## Computed enthalpies of isomers (isolated molecules, 298.15 K)

### C14H16S (±3 kJ/mol)

isomer                      relative enthalpy (kJ/mol)
CC(C)c1ccc(Cc2ccccc2)s1     20
CC(C)(C)c1cscc1-c1ccccc1    19
CC(C)c1cscc1Cc1ccccc1       18
Cc1ccc(-c2ccc(C(C)C)s2)cc1  0

### C6H12N8O3S (±1.2 kJ/mol)

isomer                                          relative enthalpy (kJ/mol)
CC(=O)N[C@@H]1NC[C@H](S(=O)(=O)Nc2nn[nH]n2)N1   6
CC(=O)N[C@@H]1NC[C@@H](S(=O)(=O)Nc2nn[nH]n2)N1  0

### C14H13N3 (±1.1 kJ/mol)

isomer                              relative enthalpy (kJ/mol)
C=C[C@@H](N/C=C\CC#N)c1ccc(C#N)cc1  1
C=C[C@@H](N/C=C/CC#N)c1ccc(C#N)cc1  0